Conformers, computed (isolated molecules, atoms numbered as in the SMILES, hydrogens last, from a machine-learned potential, ±0.1 kcal/mol):

[SiH3]/C=C/[C@@H]1C[C@@H]1C1CC1:

| conformer | shape | ΔE (kcal/mol) |
| --- | --- | --- |
| 1 | C2-C3-C4-C5 -12°; C5-C6-C7-C8 110° | 0.00 |
| 2 | C2-C3-C4-C5 -20°; C5-C6-C7-C8 -2° | 0.26 |
| 3 | C2-C3-C4-C5 116°; C5-C6-C7-C8 179° | 1.40 |
| 4 | C2-C3-C4-C5 -161°; C5-C6-C7-C8 -54° | 1.97 |

[SiH3]/C=C/[C@@H]1C[C@H]1C1CC1:

| conformer | shape | ΔE (kcal/mol) |
| --- | --- | --- |
| 1 | C2-C3-C4-C5 -11°; C5-C6-C7-C8 126° | 0.00 |
| 2 | C2-C3-C4-C5 80°; C5-C6-C7-C8 14° | 0.14 |
| 3 | C2-C3-C4-C5 26°; C5-C6-C7-C8 -111° | 0.16 |
| 4 | C2-C3-C4-C5 83°; C5-C6-C7-C8 129° | 0.28 |
| 5 | C2-C3-C4-C5 83°; C5-C6-C7-C8 -108° | 0.56 |

[SiH3]/C=C\[C@@H]1C[C@H]1C1CC1:

| conformer | shape | ΔE (kcal/mol) |
| --- | --- | --- |
| 1 | C2-C3-C4-C5 -41°; C5-C6-C7-C8 -56° | 0.00 |
| 2 | C2-C3-C4-C5 149°; C5-C6-C7-C8 -56° | 0.14 |
| 3 | C2-C3-C4-C5 -45°; C5-C6-C7-C8 54° | 0.20 |
| 4 | C2-C3-C4-C5 147°; C5-C6-C7-C8 -108° | 0.43 |

C[C@@H](O)c1c(Br)c(Br)nc2nnsc12:

| conformer | shape | ΔE (kcal/mol) |
| --- | --- | --- |
| 1 | C1-C2-O3-H19 -165°; C1-C2-C4-C5 86° | 0.00 |
| 2 | C1-C2-O3-H19 -47°; C1-C2-C4-C5 83° | 0.62 |
| 3 | C1-C2-O3-H19 58°; C1-C2-C4-C5 -76° | 3.71 |
| 4 | C1-C2-O3-H19 -176°; C1-C2-C4-C5 -75° | 5.10 |

O=C[C@@H](C(=O)CO)C(=O)c1nnnn1C#C[C@H]1CSCS1:

| conformer | shape | ΔE (kcal/mol) |
| --- | --- | --- |
| 1 | O1-C2-C3-C4 47°; C2-C3-C4-O5 102°; C3-C4-C6-O7 2°; C4-C6-O7-H26 67°; C2-C3-C8-O9 -10°; hydrogen bond O7-H···O1 2.00 Å | 0.00 |
| 2 | O1-C2-C3-C4 49°; C2-C3-C4-O5 102°; C3-C4-C6-O7 0°; C4-C6-O7-H26 68°; C2-C3-C8-O9 -13°; hydrogen bond O7-H···O1 2.00 Å | 0.10 |
| 3 | O1-C2-C3-C4 -129°; C2-C3-C4-O5 -178°; C3-C4-C6-O7 29°; C4-C6-O7-H26 60°; C2-C3-C8-O9 105°; hydrogen bond O7-H···N11 2.04 Å | 0.44 |
| 4 | O1-C2-C3-C4 94°; C2-C3-C4-O5 86°; C3-C4-C6-O7 173°; C4-C6-O7-H26 9°; C2-C3-C8-O9 0°; hydrogen bond O7-H···O5 2.11 Å | 0.47 |
| 5 | O1-C2-C3-C4 92°; C2-C3-C4-O5 87°; C3-C4-C6-O7 173°; C4-C6-O7-H26 10°; C2-C3-C8-O9 -3°; hydrogen bond O7-H···O5 2.11 Å | 0.54 |

C#C[C@@H]1CCC[C@@H](N(C)C)N1:

| conformer | shape | ΔE (kcal/mol) |
| --- | --- | --- |
| 1 | C6-C7-N8-C9 -59°; C2 on C3 equatorial; N8 on C7 axial | 0.00 |
| 2 | C6-C7-N8-C9 -174°; C2 on C3 equatorial; N8 on C7 axial | 4.42 |
| 3 | C6-C7-N8-C9 -176° | 4.45 |
| 4 | C6-C7-N8-C9 49°; C2 on C3 equatorial; N8 on C7 axial | 4.76 |
| 5 | C6-C7-N8-C9 61° | 5.23 |